# Calculated bond lengths and angles (isolated molecules, atoms numbered as in the SMILES, hydrogens last)

## CO[C@](O)(CC(C)C)C1CC1

bond: length (Å)
C1-O2: 1.417
O2-C3: 1.412
C3-O4: 1.416
C3-C5: 1.527
C5-C6: 1.529
C6-C7: 1.525
C6-C8: 1.525
C3-C9: 1.510
C9-C10: 1.497
C10-C11: 1.504
C11-C9: 1.505

angle: value (degrees)
C1-O2-C3: 115.5
O2-C3-O4: 110.1
O2-C3-C5: 114.3
O2-C3-C9: 106.3
O4-C3-C5: 104.7
O4-C3-C9: 109.3
C5-C3-C9: 112.2
C3-C5-C6: 117.1
C5-C6-C7: 109.0
C5-C6-C8: 113.5
C7-C6-C8: 109.7
C3-C9-C10: 122.3
C3-C9-C11: 119.7
C10-C9-C11: 60.1

## CO[C@](O)(CC(C)C)c1ccc(F)cc1

bond: length (Å)
C1-O2: 1.420
O2-C3: 1.414
C3-O4: 1.408
C3-C5: 1.529
C5-C6: 1.528
C6-C7: 1.525
C6-C8: 1.525
C3-C9: 1.517
C9:C10: 1.395
C10:C11: 1.388
C11:C12: 1.384
C12-F13: 1.344
C12:C14: 1.381
C14:C15: 1.393
C15:C9: 1.391

angle: value (degrees)
C1-O2-C3: 114.6
O2-C3-O4: 110.4
O2-C3-C5: 104.0
O2-C3-C9: 111.2
O4-C3-C5: 112.2
O4-C3-C9: 107.3
C5-C3-C9: 111.9
C3-C5-C6: 117.4
C5-C6-C7: 108.9
C5-C6-C8: 113.5
C7-C6-C8: 109.9
C3-C9-C10: 118.6
C3-C9-C15: 122.2
C10-C9-C15: 119.3